Electron affinities of radicals (calculated, gas phase, 298.15 K, ±1.8 kJ/mol):

radical	anion	electron affinity (kJ/mol)
C=CC=NC[O]	C=CC=NC[O-]	226.6
C=CC=N[S]	C=CC=N[S-]	192.9
[CH2]S(=O)(=O)N=CC=C	C=CC=NS([CH2-])(=O)=O	235.1